Computed acidities of O=CC1CN=NN1 (isolated molecules, 298.15 K, ±0.4 kcal/mol)

ion formed	atom	deprotonation enthalpy (kcal/mol)
O=CC1CN=N[N-]1	N	348.1
O=C[C-]1CN=NN1	C	351.7